Conformers, computed (gas phase, atoms numbered as in the SMILES, hydrogens last, ±0.4 kJ/mol)

CC(C)(C)[C@H]1C=CCC[C@@H]1c1ccco1

conformer: shape, energy above the lowest (kJ/mol)
1: C1-C2-C5-C6 165°; C9-C10-C11-C12 -111°, 0.00
2: C1-C2-C5-C6 -177°; C9-C10-C11-C12 -77°, 2.73
3: C1-C2-C5-C6 165°; C9-C10-C11-C12 106°, 5.24

C=C(/C=C/[S@](C)=O)SC

1: C1-C2-C3-C4 168°; C3-C4-S5-C6 118°; C1-C2-S8-C9 113°, 0.00
2: C1-C2-C3-C4 -168°; C3-C4-S5-C6 119°; C1-C2-S8-C9 -114°, 0.85
3: C1-C2-C3-C4 -166°; C3-C4-S5-C6 -123°; C1-C2-S8-C9 -117°, 6.32
4: C1-C2-C3-C4 -43°; C3-C4-S5-C6 120°; C1-C2-S8-C9 139°, 7.48
5: C1-C2-C3-C4 169°; C3-C4-S5-C6 -121°; C1-C2-S8-C9 115°, 9.57

C#C[C@H](C)CCC1CC1

1: C2-C3-C5-C6 -59°; C3-C5-C6-C7 -62°; C5-C6-C7-C8 160°, 0.00
2: C2-C3-C5-C6 -61°; C3-C5-C6-C7 -180°; C5-C6-C7-C8 -85°, 1.00
3: C2-C3-C5-C6 -63°; C3-C5-C6-C7 -179°; C5-C6-C7-C8 153°, 1.51
4: C2-C3-C5-C6 -57°; C3-C5-C6-C7 -61°; C5-C6-C7-C8 -79°, 1.73
5: C2-C3-C5-C6 64°; C3-C5-C6-C7 -176°; C5-C6-C7-C8 -82°, 4.33

O=C(/C=C(\COc1nnon1)OCc1cocn1)CCl

1: O1-C2-C3-C4 5°; C3-C4-C5-O6 118°; C4-C5-O6-C7 82°; C5-O6-C7-N8 39°; C3-C4-O12-C13 -10°, 0.00
2: O1-C2-C3-C4 1°; C3-C4-C5-O6 -75°; C4-C5-O6-C7 164°; C5-O6-C7-N8 -174°; C3-C4-O12-C13 1°, 1.81
3: O1-C2-C3-C4 8°; C3-C4-C5-O6 -78°; C4-C5-O6-C7 142°; C5-O6-C7-N8 18°; C3-C4-O12-C13 1°, 5.34
4: O1-C2-C3-C4 18°; C3-C4-C5-O6 109°; C4-C5-O6-C7 175°; C5-O6-C7-N8 -4°; C3-C4-O12-C13 -5°, 5.85
5: O1-C2-C3-C4 -27°; C3-C4-C5-O6 -127°; C4-C5-O6-C7 71°; C5-O6-C7-N8 8°; C3-C4-O12-C13 2°, 9.17

C(/C=C/c1ccco1)=N/c1ccccc1

1: N9-C1-C2-C3 -180°; C2-C3-C4-C5 180°; C1-N9-C10-C11 92°, 0.00
2: N9-C1-C2-C3 -177°; C2-C3-C4-C5 -1°; C1-N9-C10-C11 -123°, 3.60
3: N9-C1-C2-C3 -180°; C2-C3-C4-C5 0°; C1-N9-C10-C11 96°, 3.88
4: N9-C1-C2-C3 -180°; C2-C3-C4-C5 0°; C1-N9-C10-C11 -91°, 3.93
5: N9-C1-C2-C3 14°; C2-C3-C4-C5 -179°; C1-N9-C10-C11 -104°, 13.79

C(=C/c1ccco1)/C=N/c1ccccc1

1: C1-C2-C3-C4 180°; C2-C1-C8-N9 180°; C8-N9-C10-C11 -141°, 0.00
2: C1-C2-C3-C4 -23°; C2-C1-C8-N9 173°; C8-N9-C10-C11 -41°, 5.65